Computed geometry (gas phase, Å, at the energy minimum)

46
C15H26N2O3
C 2.5295 0.0835 -1.5978
C -1.0149 -1.7038 0.5909
C -1.8948 2.5261 3.6630
H 2.2190 -2.3846 -0.2913
H 1.6570 1.0506 -3.3100
H -1.6962 3.5146 4.0710
H -3.0917 0.7246 1.9114
C 0.7086 -2.7697 -1.7653
H -1.0489 2.9915 1.7516
H 1.3477 1.9455 0.2034
H 1.4441 2.7712 -1.8232
H -1.5048 -1.3854 -3.3278
H 0.0744 -0.0703 -0.0222
H -1.7582 -0.1860 -1.9781
C 2.1770 -2.5280 -1.3740
H 2.8962 -1.4306 -3.1209
C -1.0213 0.3548 3.7133
N -1.2004 -1.1724 1.8554
H 0.7991 -1.0134 -3.4579
H -1.9677 -0.0338 4.1187
H 2.7431 -3.4381 -1.5827
H 0.2842 -3.5611 -1.1500
C -2.1190 1.1299 1.6137
H 3.9784 -1.4725 -1.7590
C 2.9283 -1.3470 -2.0310
H -0.2003 2.1993 -2.1025
H -2.7997 3.1751 1.8274
C -0.0341 -1.4696 -1.5938
C 0.3843 -0.4686 -2.6193
H 3.3896 0.7456 -1.7292
N -0.1299 -1.0395 -0.2204
O -1.5631 -2.7444 0.2653
C -1.9647 2.5494 2.1473
C -1.0732 -0.8386 -2.5018
C -1.0346 0.2264 2.1957
H -0.0571 0.5598 1.8447
H -2.8447 2.1641 4.0784
C 1.3139 0.6900 -2.3338
O -0.8380 1.6948 4.1175
C 0.7584 1.9378 -1.6570
H -0.2021 -0.2220 4.1360
H 2.3197 0.0470 -0.5255
H 0.6383 -3.0829 -2.8094
H -2.0765 1.1129 0.5242
O 0.5151 1.8089 -0.2527
H -1.9699 -1.6414 2.3079

Structure: O=C(N[C@H]1CCCOC1)N[C@]12CCCC[C@H](CO)[C@@H]1C2